## Isomers of C5H5ClO, computed (isolated molecules, 298.15 K, ±0.3 kcal/mol)

isomer	relative enthalpy (kcal/mol)
O=CC1=C[C@@H]1CCl	48.2
C#C[C@@H](O)/C=C/Cl	44.1
O=CCC#CCCl	32.1
Cc1cocc1Cl	0.0